## Geometry and vibrations, calculated (isolated molecules, Å, at the energy minimum)

### OB(O)/C=C/c1cccc(CCl)c1, C9H10BClO2

23
C9H10BClO2
C -0.0701 0.1523 0.0909
H -1.2399 -2.3038 -4.4966
C 3.0536 0.2538 2.2460
H 1.8919 -0.7063 0.0067
Cl 3.0848 -1.1480 3.3721
H -1.9262 1.1720 0.4838
C -1.6797 -0.4454 -1.7534
H -1.1525 2.2053 2.5709
O -3.1824 -1.1946 -3.7029
H 3.4497 1.0960 2.8043
C 1.6695 0.5181 1.7519
H -2.4702 0.1284 -1.2774
O -0.9485 -1.8813 -3.6864
C -0.9212 0.9800 0.8317
H 3.7294 0.0040 1.4344
H 1.1435 1.7920 3.3957
C -0.4736 -0.4945 -1.1620
C 1.2235 -0.0652 0.5692
B -1.9591 -1.1919 -3.0875
C -0.4856 1.5657 2.0104
C 0.8065 1.3371 2.4736
H -3.8458 -0.6962 -3.2274
H 0.3023 -1.0775 -1.6481

Harmonic vibrations (cm^-1): 13, 20, 74, 83, 94, 108, 203, 244, 260, 286, 354, 444, 473, 481, 505, 511, 557, 590, 623, 659, 703, 733, 776, 810, 855, 861, 913, 919, 928, 961, 995, 1012, 1017, 1022, 1034, 1111, 1171, 1191, 1194, 1233, 1275, 1305, 1323, 1347, 1357, 1384, 1427, 1471, 1497, 1531, 1636, 1651, 1675, 3098, 3126, 3149, 3161, 3167, 3179, 3191, 3206, 3864, 3898
Zero-point energy: 4.832 eV
Entropy at 298.15 K (vibrations below 60 cm^-1 counted as 60): 477.8 J/(mol K)
Rotational constants (GHz): 1.506, 0.251, 0.223

### OB(O)/C=C\c1cccc(CCl)c1, C9H10BClO2

23
C9H10BClO2
Cl -1.4269 3.2846 0.6018
C 1.0858 -1.8857 0.0886
H -2.7874 1.1809 -1.9816
C -1.3697 -0.3936 -2.3428
H 1.4292 1.0486 0.1857
B 2.5320 -0.0753 1.3594
H 3.7187 0.8592 2.5623
H -1.6523 -0.5182 -3.3783
H 0.1269 -1.9287 -2.4092
C -2.0101 0.5590 -1.5579
O 2.1082 1.1196 0.8588
C -2.3356 1.7337 0.6311
C -0.6556 -0.0930 0.3212
H -2.3787 1.4293 1.6721
H 2.7611 -2.3000 1.2093
C -0.3698 -1.1871 -1.7981
C -1.6586 0.7096 -0.2195
H -3.3350 1.9593 0.2736
C 0.0169 -1.0321 -0.4624
C 2.0977 -1.5037 0.8866
O 3.4777 -0.0431 2.3412
H -0.4018 0.0044 1.3694
H 1.0272 -2.9277 -0.2114

Harmonic vibrations (cm^-1): 19, 29, 46, 70, 123, 171, 192, 268, 286, 316, 378, 433, 457, 503, 509, 552, 576, 618, 671, 690, 714, 727, 742, 780, 802, 839, 912, 932, 937, 971, 999, 1017, 1022, 1025, 1041, 1111, 1163, 1170, 1190, 1219, 1266, 1296, 1320, 1331, 1345, 1423, 1454, 1474, 1497, 1522, 1629, 1653, 1669, 3098, 3126, 3148, 3163, 3177, 3179, 3185, 3205, 3854, 3855
Zero-point energy: 4.841 eV
Entropy at 298.15 K (vibrations below 60 cm^-1 counted as 60): 470.1 J/(mol K)
Rotational constants (GHz): 0.858, 0.499, 0.341

### COC(=O)CC(C)(C)SC, C7H14O2S

24
C7H14O2S
C 1.2902 -2.7888 -1.4978
H -0.4115 2.6543 -1.2921
H 1.3414 0.1923 0.8840
C -1.0378 1.7890 -1.0702
H -1.0345 1.1352 -1.9386
C 1.0258 -0.5072 -1.1017
H 0.0105 -1.5435 1.6674
H 2.0761 -2.6353 -2.2324
O 1.2706 -1.7107 -0.5559
O 0.9016 -0.3327 -2.2873
H -1.4947 2.4361 1.5222
H 1.4782 -3.6827 -0.9145
H 0.3325 -2.8547 -2.0074
C -0.5016 1.0788 0.1696
H 0.1772 2.8780 1.1401
C -0.4944 2.0428 1.3500
C -0.9680 -1.1256 1.8915
H -1.6505 -1.9392 2.1270
C 0.9327 0.5678 -0.0523
H -2.0544 2.1367 -0.8879
H 1.5440 1.4101 -0.3810
S -1.6694 -0.2993 0.4532
H -0.1489 1.5599 2.2633
H -0.9151 -0.4615 2.7508

Harmonic vibrations (cm^-1): 54, 68, 101, 130, 161, 188, 197, 227, 234, 268, 279, 304, 316, 342, 401, 415, 455, 576, 664, 743, 767, 853, 896, 946, 964, 966, 978, 989, 1041, 1063, 1136, 1185, 1191, 1220, 1237, 1256, 1288, 1354, 1373, 1405, 1424, 1471, 1476, 1489, 1489, 1494, 1496, 1501, 1505, 1507, 1515, 1794, 3030, 3038, 3049, 3057, 3065, 3103, 3111, 3119, 3128, 3140, 3144, 3145, 3148, 3178
Zero-point energy: 5.570 eV
Entropy at 298.15 K (vibrations below 60 cm^-1 counted as 60): 458.7 J/(mol K)
Rotational constants (GHz): 1.582, 0.879, 0.709

### C=CS(=O)(=O)CCB(O)O, C4H9BO4S

19
C4H9BO4S
B -0.4339 -2.1873 1.5036
O -1.7635 1.4724 -0.9064
H -0.1853 -0.8492 -1.0284
H 0.7004 -3.7328 1.2348
C 1.5677 2.6089 -1.9670
H -1.8175 -2.3287 2.8818
H -0.5693 -0.0378 1.9050
C -0.7667 -0.7111 1.0655
H 2.1247 2.8391 -2.8635
H 0.2290 1.2162 -2.8776
C 0.5631 1.7399 -1.9927
O 0.5814 -2.8473 0.8838
H -1.8340 -0.6152 0.8507
O -1.1137 -2.8444 2.4889
H 1.8303 3.1092 -1.0455
C 0.0366 -0.2521 -0.1443
H 1.1091 -0.2799 0.0398
S -0.3758 1.4282 -0.5401
O 0.1171 2.2719 0.5117

Harmonic vibrations (cm^-1): 24, 50, 73, 98, 118, 183, 238, 257, 320, 386, 424, 459, 470, 504, 528, 560, 633, 635, 736, 759, 802, 816, 945, 983, 1000, 1008, 1026, 1037, 1062, 1128, 1172, 1207, 1284, 1305, 1313, 1373, 1406, 1422, 1430, 1459, 1470, 1659, 3032, 3072, 3075, 3136, 3155, 3200, 3256, 3851, 3893
Zero-point energy: 3.932 eV
Entropy at 298.15 K (vibrations below 60 cm^-1 counted as 60): 444.9 J/(mol K)
Rotational constants (GHz): 2.534, 0.532, 0.491

### COc1ccc(-c2ncccc2[Si](C)(C)C)cc1, C15H19NOSi

37
C15H19NOSi
H -0.7360 1.8987 1.6949
C -1.5639 0.5161 -1.1062
H -2.4944 -2.3607 0.1221
C 2.2829 -1.2974 0.2644
H 3.7948 1.7254 0.3965
H 5.5007 -1.8624 2.3040
H -3.6521 0.6996 -1.6112
C -1.0968 1.6395 -3.5792
C -2.6339 0.8474 -1.9465
C -1.9411 -1.8583 0.9167
C 0.9437 0.3727 -0.8792
C 3.0419 0.9911 0.1489
H -3.7988 1.6582 0.8338
H -1.1655 0.6813 2.8963
C -2.4085 1.3929 -3.2021
O 4.3606 -0.5585 1.2928
H -4.4390 0.0564 0.4551
H 0.4251 -1.6947 -0.7255
Si -1.9468 -0.0028 0.6722
H -3.9101 0.4259 2.0895
H -3.2262 1.6478 -3.8604
H 3.7590 -2.1988 2.4118
C -3.6857 0.5922 1.0344
H 2.4169 -2.3262 0.5607
H 4.6514 -2.5790 0.9179
N -0.0460 1.3280 -2.8204
C 1.1486 -0.9349 -0.4631
H -0.8724 2.1053 -4.5305
C 1.9208 1.3294 -0.5839
H 1.7850 2.3445 -0.9303
H -0.9355 -2.2740 0.9483
C 3.2260 -0.3257 0.5819
C 4.5673 -1.8797 1.7515
H 0.2226 0.4253 1.8327
C -0.2755 0.7492 -1.6324
C -0.7896 0.8249 1.8811
H -2.4296 -2.0990 1.8632

Harmonic vibrations (cm^-1): 33, 38, 46, 69, 94, 102, 138, 144, 168, 170, 190, 206, 209, 226, 237, 246, 260, 277, 319, 338, 373, 423, 455, 469, 487, 542, 571, 596, 630, 644, 669, 683, 697, 702, 741, 765, 768, 775, 804, 811, 827, 828, 852, 862, 865, 872, 958, 973, 980, 1001, 1027, 1052, 1062, 1084, 1122, 1125, 1151, 1183, 1193, 1213, 1225, 1264, 1284, 1285, 1288, 1295, 1323, 1334, 1344, 1438, 1449, 1457, 1461, 1462, 1468, 1470, 1476, 1479, 1480, 1506, 1518, 1558, 1594, 1612, 1625, 1663, 3021, 3026, 3026, 3029, 3089, 3104, 3104, 3107, 3114, 3125, 3129, 3157, 3169, 3180, 3188, 3192, 3206, 3208, 3218
Zero-point energy: 8.251 eV
Entropy at 298.15 K (vibrations below 60 cm^-1 counted as 60): 587.2 J/(mol K)
Rotational constants (GHz): 0.610, 0.257, 0.204

### CC(=O)O[C@H](CCl)C(F)(F)F, C5H6ClF3O2

17
C5H6ClF3O2
H 2.4966 -0.7931 1.2731
C -2.6902 -0.2388 -0.6544
C 0.8973 -0.0290 0.0549
H -3.2490 -0.5048 -1.5438
F 2.7911 1.3418 -0.1216
Cl 0.8544 -2.4694 1.1944
O -0.7217 -0.7558 -1.9441
H -2.9454 -0.9105 0.1629
C -1.2266 -0.3496 -0.9370
H -2.9302 0.7742 -0.3407
F 1.1922 2.0584 1.1357
H 1.1770 -0.5229 -0.8744
C 1.4618 1.3822 0.0167
H 1.0303 -0.3464 2.1771
O -0.5107 0.0777 0.1458
F 0.9618 2.0708 -1.0048
C 1.4114 -0.7848 1.2603

Harmonic vibrations (cm^-1): 31, 55, 58, 86, 99, 131, 203, 250, 274, 324, 334, 462, 478, 564, 576, 596, 651, 699, 801, 847, 892, 962, 1018, 1073, 1075, 1144, 1177, 1222, 1247, 1252, 1307, 1318, 1380, 1412, 1422, 1480, 1487, 1488, 1828, 3069, 3104, 3112, 3145, 3173, 3186
Zero-point energy: 3.130 eV
Entropy at 298.15 K (vibrations below 60 cm^-1 counted as 60): 455.7 J/(mol K)
Rotational constants (GHz): 1.011, 0.804, 0.538